Isomers, calculated (gas phase, 298.15 K)

C9H16ClN3OS (±0.2 kcal/mol):

isomer,ΔH relative to the lowest isomer listed (kcal/mol)
CN(CCl)[C@@]1(/C=N/O)N[C@@H]2CCC[C@@H]2S1,0.0
CN(CCl)[C@@]1(/C=N/O)N[C@H]2CCC[C@H]2S1,0.5
CN(CCl)[C@@]1(/C=N\O)N[C@@H]2CCC[C@@H]2S1,4.7
CN(CCl)[C@@]1(/C=N/O)N[C@@H]2CCC[C@H]2S1,8.5

C8H12O3S2 (±0.6 kcal/mol):

isomer,ΔH relative to the lowest isomer listed (kcal/mol)
CO[C@@](O)(Cc1cccs1)[S@@](C)=O,0.0
C=C[C@@H](S/C=C/S(C)(=O)=O)C(C)=O,13.1

C3H3F2NO2 (±0.4 kcal/mol):

isomer,ΔH relative to the lowest isomer listed (kcal/mol)
NC(=O)C(=O)C(F)F,0.0
O=[N+]([O-])/C=C/C(F)F,79.2
O=[N+]([O-])[C@@H]1CC1(F)F,91.8

C7H6N2S (±0.5 kcal/mol):

isomer,ΔH relative to the lowest isomer listed (kcal/mol)
CC#Cc1ccnc(S)n1,0.0
C#CCc1nccc(S)n1,3.8
C#Cc1nccc(SC)n1,6.3

C14H23NO2 (±0.7 kcal/mol):

isomer,ΔH relative to the lowest isomer listed (kcal/mol)
NC(=O)[C@@H]1CCC[C@@H]2CCCC[C@H]2[C@@H](C=O)C1,0.0
NC(=O)[C@@H]1CCC[C@@H]2CC[C@H](C=O)C[C@H]2CC1,1.9
CCOc1cccnc1[C@@H](C)[C@@H](O)C(C)(C)C,15.9
O=C(C1CCCC1)[C@@H]1CCN[C@@H]2CCOC[C@H]21,19.9
C=C[C@@H]1C[C@@H]2NCCC[C@H]2CC[C@H]1C(=O)OC,22.7
O=C(C[C@@H]1CC[C@@H]2CCC[C@@H]21)[C@@H]1CNCOC1,23.7
CC(=O)N[C@@H]1OC[C@@H]2[C@H]3CC[C@@H]3CCCC[C@@H]21,24.1
CCO[C@@H]1CCCC[C@@H](C#C[C@H]2CCNC2)O1,70.7

C12H13NO3 (±0.7 kcal/mol):

isomer,ΔH relative to the lowest isomer listed (kcal/mol)
C=CCCC(=O)OC(=O)Cc1ccncc1,0.0
COCCOC(=O)Cc1ccc(C#N)cc1,4.4
CC(=O)Oc1cc2ccc(N(C)C)cc2o1,5.3
CC(=O)N/C=C\[C@@H](C=O)Oc1ccccc1,8.4
CCCC(=O)/C=C/c1ccc([N+](=O)[O-])cc1,62.0
O=[N+]([O-])c1ccc([C@@H]2CCC=C2CO)cc1,65.4

C4H5NO3 (±0.18 kcal/mol):

isomer,ΔH relative to the lowest isomer listed (kcal/mol)
O=C/C=N/C(=O)CO,0.0
O=C/C=N\C(=O)CO,2.2

C15H21NO2 (±0.3 kcal/mol):

isomer,ΔH relative to the lowest isomer listed (kcal/mol)
OCc1ccccc1O[C@@H]1C[C@@H]2CCNCC[C@H]21,0.0
OCc1ccccc1O[C@@H]1C[C@H]2CCNCC[C@H]21,0.1
OCc1ccccc1O[C@@H]1C[C@H]2CCNCC[C@@H]21,1.1
OCc1ccccc1O[C@@H]1C[C@@H]2CCNCC[C@@H]21,1.4